Calculated geometry of C[C@@H](C[C@H](C)[C@H]1[C@H]2CCOCC[C@@]23CCOC[C@H]13)C1CCCCC1, C22H38O2 (gas phase, Å, at the energy minimum)

62
C[C@@H](C[C@H](C)[C@H]1[C@H]2CCOCC[C@@]23CCOC[C@H]13)C1CCCCC1 C22H38O2
H 0.4769 4.8574 1.5135
H -4.8423 -5.3738 0.1703
H -1.5865 3.1628 -1.3727
H -2.1086 1.6114 0.8876
H -1.5247 4.8596 -0.9152
H -1.1924 2.3702 2.2080
H 2.3639 -1.5510 1.4186
H 1.2179 -0.1479 -1.0399
C -1.1244 3.8760 -0.6827
C 3.9008 3.4780 -0.4895
H 2.5935 2.2376 -1.7157
H -0.5481 -5.1815 0.2181
C 2.1584 2.0702 0.4025
C 0.0133 1.8921 0.4609
H -0.2349 1.6450 -0.5786
H 4.4597 3.7857 -1.3722
H -4.0930 -3.2099 1.1071
H -3.9919 -5.0398 -1.3289
C 2.4292 -1.1938 0.3883
H -4.9313 -2.9458 -0.4122
H 2.7567 2.2775 1.2921
H -0.9552 -0.5504 0.0256
H 0.8231 4.8798 -0.8981
H -0.1758 -1.3168 1.3982
H 3.8313 1.3604 -0.8169
H 3.3265 -0.5808 0.3047
H -1.3947 -4.9185 -1.2985
C 1.1827 -0.3921 0.0280
O 3.0994 4.6009 -0.1413
C 0.4302 3.8677 -0.8502
O -1.5731 3.6096 0.6482
H -2.6338 -6.5420 0.0881
C -2.6879 -5.4772 0.3205
C 1.1625 0.9217 0.7906
H 0.6057 -3.1582 -0.0251
H -0.8210 -1.6714 -2.2738
C -0.1069 -2.4012 -1.8886
H 2.5576 -2.0613 -0.2585
C 2.6467 4.6978 1.2097
H 1.2554 3.5892 2.4521
C -3.9674 -4.8735 -0.2475
C -2.7921 -2.6657 -0.5164
C 0.9720 3.0891 0.3510
C -0.2248 -2.5342 -0.3721
H 0.6736 3.3757 -1.7952
C -1.4556 -4.7566 -0.2177
H 2.6279 5.7635 1.4325
H -2.7047 -5.3908 1.4113
C 1.2393 4.0815 1.4757
H -2.7730 -2.7769 -1.6050
C -1.5094 -3.2561 0.0714
H -0.2915 -3.3501 -2.3910
C -4.0294 -3.3750 0.0271
C -0.1017 -1.1719 0.3137
H 0.8901 -2.0684 -2.1759
C -1.2785 2.2862 1.1240
H 3.3944 4.2404 1.8639
H -1.5706 -3.1449 1.1625
H -2.8544 -1.5958 -0.3077
H 4.6163 3.2872 0.3198
C 3.1157 2.1842 -0.7593
H 1.2592 0.7148 1.8609

Rotational constants (GHz): 0.497, 0.105, 0.094